**Computed bond lengths and angles of O=C(Cc1ccc(Cl)cc1)O/N=C\CCO (isolated molecules, atoms numbered as in the SMILES, hydrogens last)**

| bond | length (Å) |
| --- | --- |
| O1=C2 | 1.193 |
| C2-C3 | 1.518 |
| C3-C4 | 1.505 |
| C4:C5 | 1.395 |
| C5:C6 | 1.389 |
| C6:C7 | 1.390 |
| C7-Cl8 | 1.730 |
| C7:C9 | 1.389 |
| C9:C10 | 1.391 |
| C2-O11 | 1.362 |
| O11-N12 | 1.423 |
| N12=C13 | 1.277 |
| C13-C14 | 1.496 |
| C14-C15 | 1.531 |
| C15-O16 | 1.414 |
| C10:C4 | 1.392 |

| angle | value (degrees) |
| --- | --- |
| O1-C2-C3 | 125.4 |
| O1-C2-O11 | 125.8 |
| C3-C2-O11 | 108.8 |
| C2-C3-C4 | 114.0 |
| C3-C4-C5 | 120.2 |
| C3-C4-C10 | 121.1 |
| C5-C4-C10 | 118.6 |
| C4-C5-C6 | 121.1 |
| C5-C6-C7 | 119.1 |
| C6-C7-Cl8 | 119.6 |
| C6-C7-C9 | 120.9 |
| Cl8-C7-C9 | 119.5 |
| C7-C9-C10 | 119.1 |
| C9-C10-C4 | 121.1 |